# Bond strengths (calculated, gas phase, 298.15 K, some bonds left out, machine-learned potential, ±2 kJ/mol)

## CC(=O)Nc1ncon1

| bond | radicals formed | bond dissociation enthalpy (kJ/mol) |
| --- | --- | --- |
| C-H | CC(=O)Nc1n[c]on1 + hydrogen atom, [H] | 499.2 |
| C-N | CC([NH])=O + [c]1ncon1 | 493.3 |
| N-H | CC(=O)[N]c1ncon1 + hydrogen atom, [H] | 434.3 |
| C-H | [CH2]C(=O)Nc1ncon1 + hydrogen atom, [H] | 410.8 |
| C-C | methyl radical, [CH3] + O=[C]Nc1ncon1 | 379.6 |
| C-N | acetyl radical, C[C]=O + [NH]c1ncon1 | 367.7 |

## CC(=O)Nc1ncsn1

| bond | radicals formed | bond dissociation enthalpy (kJ/mol) |
| --- | --- | --- |
| C-N | CC([NH])=O + [c]1ncsn1 | 478.6 |
| C-H | CC(=O)Nc1n[c]sn1 + hydrogen atom, [H] | 474.3 |
| N-H | CC(=O)[N]c1ncsn1 + hydrogen atom, [H] | 431.5 |
| C-H | [CH2]C(=O)Nc1ncsn1 + hydrogen atom, [H] | 410.5 |
| C-C | methyl radical, [CH3] + O=[C]Nc1ncsn1 | 376.2 |
| C-N | acetyl radical, C[C]=O + [NH]c1ncsn1 | 366.7 |

## CC(=O)Nc1nnco1

| bond | radicals formed | bond dissociation enthalpy (kJ/mol) |
| --- | --- | --- |
| C-H | CC(=O)Nc1nn[c]o1 + hydrogen atom, [H] | 507.8 |
| C-N | CC([NH])=O + [c]1nnco1 | 498.8 |
| N-H | CC(=O)[N]c1nnco1 + hydrogen atom, [H] | 415.4 |
| C-H | [CH2]C(=O)Nc1nnco1 + hydrogen atom, [H] | 409.8 |
| C-C | methyl radical, [CH3] + O=[C]Nc1nnco1 | 380.1 |
| C-N | acetyl radical, C[C]=O + [NH]c1nnco1 | 339.9 |

## CC(=O)Nc1nnno1

| bond | radicals formed | bond dissociation enthalpy (kJ/mol) |
| --- | --- | --- |
| C-H | [CH2]C(=O)Nc1nnno1 + hydrogen atom, [H] | 410.0 |
| C-C | methyl radical, [CH3] + O=[C]Nc1nnno1 | 383.4 |
| C-N | acetyl radical, C[C]=O + [NH]c1nnno1 | 373.7 |

## CC(=O)Oc1nnsn1

| bond | radicals formed | bond dissociation enthalpy (kJ/mol) |
| --- | --- | --- |
| C-O | CC([O])=O + [c]1nnsn1 | 431.5 |
| C-H | [CH2]C(=O)Oc1nnsn1 + hydrogen atom, [H] | 413.6 |
| C-C | methyl radical, [CH3] + O=[C]Oc1nnsn1 | 400.5 |

## CC(=O)Sc1cnoc1

| bond | radicals formed | bond dissociation enthalpy (kJ/mol) |
| --- | --- | --- |
| C-H | CC(=O)Sc1[c]onc1 + hydrogen atom, [H] | 499.7 |
| C-H | CC(=O)Sc1[c]noc1 + hydrogen atom, [H] | 494.6 |
| C-H | [CH2]C(=O)Sc1cnoc1 + hydrogen atom, [H] | 406.9 |
| C-S | CC(=O)[S] + [c]1cnoc1 | 399.2 |
| C-C | methyl radical, [CH3] + O=[C]Sc1cnoc1 | 348.0 |
| C-S | acetyl radical, C[C]=O + [S]c1cnoc1 | 273.7 |